## Electron affinities of radicals (calculated, gas phase, 298.15 K, ±3 kJ/mol)

radical	anion	electron affinity (kJ/mol)
C#CC(c1nccc(S)n1)C1CCC([N]O)CN1	C#CC(c1nccc(S)n1)C1CCC([N-]O)CN1	49.0
C#CC(c1nccc(S)n1)C1CCC(N[O])CN1	C#CC(c1nccc(S)n1)C1CCC(N[O-])CN1	78.8
C#CC(c1nccc(S)n1)C1CCC(NO)C[N]1	C#CC(c1nccc(S)n1)C1CCC(NO)C[N-]1	152.2
NCOC(=O)c1cccc([S])c1	NCOC(=O)c1cccc([S-])c1	253.0
[O]c1ccc(-c2ccccc2)nc1	[O-]c1ccc(-c2ccccc2)nc1	257.3
C#CC(c1nccc([S])n1)C1CCC(NO)CN1	C#CC(c1nccc([S-])n1)C1CCC(NO)CN1	314.3
[C]#CC(c1nccc(S)n1)C1CCC(NO)CN1	[C-]#CC(c1nccc(S)n1)C1CCC(NO)CN1	320.0
C#CC1=C(F)C=N[N]1	C#Cc1[n-]ncc1F	326.9